## Conformers, calculated (gas phase, atoms numbered as in the SMILES, hydrogens last, ±0.4 kJ/mol)

### C=CCOC(=O)/C=C/c1ccccc1

conformer  shape                                                                                    relative energy (kJ/mol)
1          C1-C2-C3-O4 116°; C2-C3-O4-C5 79°; C3-O4-C5-O6 0°; O4-C5-C7-C8 179°; C7-C8-C9-C10 1°     0.0
2          C1-C2-C3-O4 124°; C2-C3-O4-C5 177°; C3-O4-C5-O6 0°; O4-C5-C7-C8 -179°; C7-C8-C9-C10 0°   0.7
3          C1-C2-C3-O4 -1°; C2-C3-O4-C5 -179°; C3-O4-C5-O6 0°; O4-C5-C7-C8 180°; C7-C8-C9-C10 175°  0.8
4          C1-C2-C3-O4 1°; C2-C3-O4-C5 -179°; C3-O4-C5-O6 1°; O4-C5-C7-C8 1°; C7-C8-C9-C10 -176°    3.5

### C=CCOC(=O)/C=C\c1ccccc1

conformer  shape                                                                                      relative energy (kJ/mol)
1          C1-C2-C3-O4 5°; C2-C3-O4-C5 -173°; C3-O4-C5-O6 -3°; O4-C5-C7-C8 -34°; C7-C8-C9-C10 -46°    0.0
2          C1-C2-C3-O4 -125°; C2-C3-O4-C5 -177°; C3-O4-C5-O6 0°; O4-C5-C7-C8 -178°; C7-C8-C9-C10 -4°  1.5
3          C1-C2-C3-O4 0°; C2-C3-O4-C5 180°; C3-O4-C5-O6 0°; O4-C5-C7-C8 179°; C7-C8-C9-C10 -180°     1.6
4          C1-C2-C3-O4 127°; C2-C3-O4-C5 171°; C3-O4-C5-O6 7°; O4-C5-C7-C8 42°; C7-C8-C9-C10 40°      2.9

### CC#C/C=C/C(=O)OCBr

conformer  shape                                                     relative energy (kJ/mol)
1          C4-C5-C6-O7 0°; C5-C6-O8-C9 -178°; C6-O8-C9-Br10 85°      0.0
2          C4-C5-C6-O7 0°; C5-C6-O8-C9 -178°; C6-O8-C9-Br10 85°      0.0
3          C4-C5-C6-O7 0°; C5-C6-O8-C9 -180°; C6-O8-C9-Br10 179°     8.2
4          C4-C5-C6-O7 -180°; C5-C6-O8-C9 -180°; C6-O8-C9-Br10 180°  10.0

### CC#C/C=C\C(=O)OCBr

conformer  shape                                                     relative energy (kJ/mol)
1          C4-C5-C6-O7 169°; C5-C6-O8-C9 177°; C6-O8-C9-Br10 -87°    0.0
2          C4-C5-C6-O7 0°; C5-C6-O8-C9 -180°; C6-O8-C9-Br10 -179°    5.0
3          C4-C5-C6-O7 -180°; C5-C6-O8-C9 179°; C6-O8-C9-Br10 -177°  5.1
4          C4-C5-C6-O7 0°; C5-C6-O8-C9 180°; C6-O8-C9-Br10 180°      5.2

### CC#C/C=C/C(=O)OCC=O

conformer  shape                                                                     relative energy (kJ/mol)
1          C4-C5-C6-O7 0°; C5-C6-O8-C9 176°; C6-O8-C9-C10 -75°; O8-C9-C10-O11 -1°    0.0
2          C4-C5-C6-O7 -178°; C5-C6-O8-C9 -175°; C6-O8-C9-C10 75°; O8-C9-C10-O11 2°  2.6
3          C4-C5-C6-O7 0°; C5-C6-O8-C9 -180°; C6-O8-C9-C10 171°; O8-C9-C10-O11 168°  3.1
4          C4-C5-C6-O7 -2°; C5-C6-O8-C9 180°; C6-O8-C9-C10 171°; O8-C9-C10-O11 167°  3.2
5          C4-C5-C6-O7 -180°; C5-C6-O8-C9 180°; C6-O8-C9-C10 180°; O8-C9-C10-O11 0°  7.1

### CC#C/C=C\C(=O)OCC=O

conformer  shape                                                                      relative energy (kJ/mol)
1          C4-C5-C6-O7 -3°; C5-C6-O8-C9 179°; C6-O8-C9-C10 68°; O8-C9-C10-O11 -176°   0.0
2          C4-C5-C6-O7 1°; C5-C6-O8-C9 -175°; C6-O8-C9-C10 75°; O8-C9-C10-O11 1°      1.0
3          C4-C5-C6-O7 -1°; C5-C6-O8-C9 -180°; C6-O8-C9-C10 169°; O8-C9-C10-O11 165°  4.0
4          C4-C5-C6-O7 179°; C5-C6-O8-C9 176°; C6-O8-C9-C10 -74°; O8-C9-C10-O11 -2°   4.8
5          C4-C5-C6-O7 0°; C5-C6-O8-C9 180°; C6-O8-C9-C10 179°; O8-C9-C10-O11 0°      7.1